**Enthalpies of isomers, computed (isolated molecules, 298.15 K, from a machine-learned potential, ±1 kJ/mol)**

C14H20F5NO2S2

isomer: relative enthalpy (kJ/mol)
- CCO[C@H]1C[C@H](C(F)(F)S[C@@H]2C[C@@H]2C(N)=O)CC[C@@]1(S)C(F)(F)F: 0.0
- CCO[C@H]1C[C@H](C(F)(F)S[C@H]2C[C@H]2C(N)=O)CC[C@@]1(S)C(F)(F)F: 1.6
- CCO[C@H]1C[C@H](C(F)(F)S[C@H]2C[C@H]2C(N)=O)CC[C@]1(S)C(F)(F)F: 16.9

C11H16O2

- C#CCC(=O)/C=C/[C@H](O)C(C)(C)C: 0.0
- C#CCC(=O)/C=C\[C@H](O)C(C)(C)C: 3.2

C6H4F3NO3

- N#CCC(=O)/C=C(\O)OC(F)(F)F: 0.0
- N#CCC(=O)/C=C(/O)OC(F)(F)F: 58.7